Geometry, computed (gas phase, Å, at the energy minimum)

C[Si](C)(C)[C@H]1C[C@@](F)(S)CN[C@H]2CCC[C@H]12, C12H24FNSSi:

Rotational constants (GHz): 0.478, 0.365, 0.243

40
C[Si](C)(C)[C@H]1C[C@@](F)(S)CN[C@H]2CCC[C@H]12
C 0.6725 -0.3753 3.4783
Si 1.0024 -0.9251 1.7191
C 2.7672 -0.5061 1.2606
C 0.7312 -2.7765 1.6769
C -0.1870 -0.0089 0.5562
C -0.1590 1.4909 0.9012
C -1.4019 2.3203 0.5701
F -2.2596 2.2616 1.6727
S -0.8232 4.0293 0.3694
C -2.2563 1.8749 -0.6153
N -1.5574 1.5569 -1.8380
C -1.0331 0.2089 -1.8872
C -0.4849 -0.1783 -3.2541
C 0.2948 -1.4839 -2.9937
C 0.4071 -1.6047 -1.4555
C 0.1075 -0.1962 -0.9385
H 1.0079 0.6428 3.6760
H -0.3916 -0.4275 3.7167
H 1.1983 -1.0332 4.1728
H 2.9367 0.5715 1.3035
H 3.0185 -0.8430 0.2541
H 3.4678 -0.9757 1.9531
H -0.3202 -3.0171 1.8459
H 1.0336 -3.2376 0.7390
H 1.3054 -3.2434 2.4796
H -1.1841 -0.4146 0.7799
H 0.7034 1.9337 0.3968
H -0.0080 1.6578 1.9684
H -2.0358 4.5573 0.1633
H -2.9958 2.6575 -0.7948
H -2.8050 0.9865 -0.2985
H -0.8559 2.2526 -2.0603
H -1.8779 -0.4522 -1.6550
H 0.1851 0.6125 -3.5997
H -1.2734 -0.2840 -3.9959
H 1.2821 -1.4472 -3.4512
H -0.2187 -2.3454 -3.4164
H -0.3452 -2.2973 -1.0709
H 1.3807 -1.9790 -1.1434
H 0.9717 0.4374 -1.1854

C[Si](C)(C)[C@H]1C[C@@](F)(S)CN[C@H]2CCC[C@@H]12, C12H24FNSSi:

Rotational constants (GHz): 0.480, 0.376, 0.258

40
C[Si](C)(C)[C@H]1C[C@@](F)(S)CN[C@H]2CCC[C@@H]12
C -3.4498 -0.9693 -0.1852
Si -2.0565 0.0986 -0.8282
C -2.5869 1.8920 -0.8081
C -1.6510 -0.4185 -2.5806
C -0.5779 -0.1413 0.3293
C 0.0138 -1.5483 0.1465
C 0.5666 -2.1656 1.4185
F -0.5221 -2.4946 2.2340
S 1.5139 -3.6688 1.0831
C 1.4449 -1.2202 2.2394
N 2.2155 -0.3158 1.4071
C 1.5951 0.9986 1.2582
C 2.5892 1.9740 0.6426
C 2.6063 1.6058 -0.8449
C 1.1799 1.0991 -1.1440
C 0.4603 0.9879 0.2207
H -4.3372 -0.8736 -0.8129
H -3.1736 -2.0245 -0.1615
H -3.7249 -0.6799 0.8301
H -2.7949 2.2302 0.2086
H -1.8192 2.5442 -1.2271
H -3.4958 2.0315 -1.3957
H -2.5460 -0.3680 -3.2037
H -1.2832 -1.4452 -2.6185
H -0.8944 0.2239 -3.0309
H -1.0297 -0.0894 1.3296
H -0.7396 -2.2522 -0.2195
H 0.8125 -1.5255 -0.5914
H 0.6671 -4.1734 0.1777
H 0.7656 -0.6767 2.9065
H 2.1097 -1.8105 2.8709
H 3.1422 -0.2048 1.7913
H 1.2173 1.3583 2.2265
H 2.2112 2.9884 0.7802
H 3.5731 1.9240 1.1116
H 2.8892 2.4494 -1.4718
H 3.3281 0.8101 -1.0190
H 0.6394 1.7825 -1.7999
H 1.2167 0.1388 -1.6555
H -0.0749 1.9289 0.3860

CC(=O)CCC(=N)O, C5H9NO2:

Rotational constants (GHz): 3.681, 1.252, 1.135

17
CC(=O)CCC(=N)O
C 1.6260 0.6914 1.8585
C 1.1929 0.1623 0.5182
O 1.7592 0.4692 -0.5076
C 0.0136 -0.7904 0.5244
C -0.5558 -1.0434 -0.8674
C -1.3293 0.1454 -1.3593
N -0.9391 1.1049 -2.0863
O -2.5992 0.1397 -0.8846
H 2.5807 1.1995 1.7684
H 1.6929 -0.1160 2.5871
H 0.8728 1.3923 2.2210
H 0.3694 -1.7257 0.9655
H -0.7535 -0.4107 1.2021
H -1.2233 -1.9025 -0.8384
H 0.2582 -1.2502 -1.5576
H 0.0389 0.9840 -2.3276
H -3.0043 0.9502 -1.2166

OCCC1=C[C@H](Br)C1, C6H9BrO:

Rotational constants (GHz): 2.885, 0.642, 0.579

17
OCCC1=C[C@H](Br)C1
O -0.6282 2.0955 -1.2228
C 0.7161 1.7053 -1.0271
C 0.9063 0.1988 -1.1944
C 0.1476 -0.5330 -0.1489
C -0.9982 -1.2363 -0.1256
C -0.9150 -1.5113 1.3437
Br -2.3798 -0.7717 2.3996
C 0.3837 -0.6581 1.3485
H -1.1764 1.5903 -0.6157
H 1.2965 2.2388 -1.7763
H 1.0732 2.0158 -0.0399
H 1.9709 -0.0343 -1.1157
H 0.5615 -0.0957 -2.1858
H -1.7184 -1.5312 -0.8744
H -0.8214 -2.5432 1.6650
H 0.2962 0.2632 1.9217
H 1.2855 -1.1928 1.6480